# Heats of reaction, computed (gas phase, 298.15 K, ±0.7 kcal/mol)

reaction	ΔH (kcal/mol)
COCCC(=O)C(O)CCO + [H][H] → COCCC(O)C(O)CCO	-17.7
COCCC(=O)C(O)CCO → COCCC(=O)C(=O)CCO + [H][H]	18.3
COCCC(=O)C(O)CCO → C=CC(O)C(=O)CCOC + O	10.0
COCCC(=O)C(O)CCO → COCCC(=O)C(O)CC=O + [H][H]	18.2
CC(C)(C)c1nc(C2CC2)co1 + [H][H] → CCCc1coc(C(C)(C)C)n1	-35.4
CC(C)(C)c1nc(C2CC2)co1 + O[N+](=O)[O-] → CC(C)(C)c1nc(C2CC2)c([N+](=O)[O-])o1 + O	-26.2
CC(C)(C)c1nc(C2CC2)co1 + ClCl → CC(C)(C)c1nc(C2(Cl)CC2)co1 + Cl	-29.1
CC(C)(C)c1nc(C2CC2)co1 + ClCl → CC(C)(CCl)c1nc(C2CC2)co1 + Cl	-26.5
C=C(C)C1C=CC(SC)C=C1 + BrBr → CSC1C=CC(C(C)(Br)CBr)C=C1	-27.9
C=C(C)C1C=CC(SC)C=C1 + Cl → CSC1C=CC(C(C)CCl)C=C1	-12.9
C=C(C)C1C=CC(SC)C=C1 + C=CC=C → CSC1C=CC(C2(C)CC=CCC2)C=C1	-37.1
C=C(C)C1C=CC(SC)C=C1 + C → C=CC + CSC1C=CC(C)C=C1	5.8
O=[N+]([O-])C1CCCCC1C1CC1 + 3 [H][H] → NC1CCCCC1C1CC1 + 2 O	-101.5
O=[N+]([O-])C1CCCCC1C1CC1 + [H][H] → CC(C)C1CCCCC1[N+](=O)[O-]	-35.4
O=[N+]([O-])C1CCCCC1C1CC1 + ClCl → O=[N+]([O-])C1CCCC(Cl)C1C1CC1 + Cl	-30.9
O=[N+]([O-])C1CCCCC1C1CC1 + ClCl → O=[N+]([O-])C1(Cl)CCCCC1C1CC1 + Cl	-26.2
CS(=O)(=O)c1cccnc1C(F)(F)F + C → Cc1ncccc1S(C)(=O)=O + FC(F)F	-4.1
CS(=O)(=O)c1cccnc1C(F)(F)F + O[N+](=O)[O-] → CS(=O)(=O)c1c([N+](=O)[O-])ccnc1C(F)(F)F + O	-18.1
CS(=O)(=O)c1cccnc1C(F)(F)F + O[N+](=O)[O-] → CS(=O)(=O)c1cc([N+](=O)[O-])cnc1C(F)(F)F + O	-24.4
CS(=O)(=O)c1cccnc1C(F)(F)F + ClCl → CS(=O)(=O)c1c(Cl)ccnc1C(F)(F)F + Cl	-20.9
Oc1cnoc1 + O[N+](=O)[O-] → O=[N+]([O-])c1oncc1O + O	-27.4
Oc1cnoc1 + O[N+](=O)[O-] → O=[N+]([O-])c1nocc1O + O	-25.5
Oc1cnoc1 + ClCl → Oc1cnoc1Cl + Cl	-27.1
Oc1cnoc1 + ClCl → Oc1conc1Cl + Cl	-27.6
Brc1cc(C2CC2)n[nH]1 + ClCl → Clc1c(C2CC2)n[nH]c1Br + Cl	-25.1
Brc1cc(C2CC2)n[nH]1 + O[N+](=O)[O-] → O=[N+]([O-])c1c(C2CC2)n[nH]c1Br + O	-25.2
Brc1cc(C2CC2)n[nH]1 + ClCl → ClC1(c2cc(Br)[nH]n2)CC1 + Cl	-28.4
Brc1cc(C2CC2)n[nH]1 + [H][H] → CC(C)c1cc(Br)[nH]n1	-37.0
COC(=O)C1COC(C(F)(F)F)C1 + ClCl → COC(=O)C1COC(Cl)(C(F)(F)F)C1 + Cl	-28.9
COC(=O)C1COC(C(F)(F)F)C1 + C → CC1COC(C(F)(F)F)C1 + COC=O	8.5
COC(=O)C1COC(C(F)(F)F)C1 + O → CO + O=C(O)C1COC(C(F)(F)F)C1	5.3
COC(=O)C1COC(C(F)(F)F)C1 + ClCl → COC(=O)C1(Cl)COC(C(F)(F)F)C1 + Cl	-26.1